Computed reaction energies (gas phase, 298.15 K, ±0.8 kcal/mol):

reaction	type	ΔH (kcal/mol)	Gibbs energy of reaction (kcal/mol)
CC(C)(C)C1CCN(C(F)(F)F)CC1 + C (methane) → CC (ethane) + CC(C)C1CCN(C(F)(F)F)CC1	exchange of groups with methane	3.8	2.3
CC(C)(C)C1CCN(C(F)(F)F)CC1 + ClCl (chlorine) → CC(C)(C)C1CCN(C(F)(F)F)C(Cl)C1 + Cl (hydrogen chloride)	chlorination of a saturated carbon	-32.2	-31.5
CC(C)(C)C1CCN(C(F)(F)F)CC1 + ClCl (chlorine) → CC(C)(C)C1(Cl)CCN(C(F)(F)F)CC1 + Cl (hydrogen chloride)	chlorination of a saturated carbon	-31.4	-30.3
CC(C)(C)C1CCN(C(N)=O)CC1 + C (methane) → CC(C)C (isobutane) + CC1CCN(C(N)=O)CC1	exchange of groups with methane	1.7	-0.3
CC(C)(C)C1CCN(C(N)=O)CC1 + ClCl (chlorine) → CC(C)(C)C1CCN(C(N)=O)CC1Cl + Cl (hydrogen chloride)	chlorination of a saturated carbon	-30.6	-29.1
CC(C)(C)C1CCN(C(N)=O)CC1 + O (water) → CC(C)(C)C1CCN(C(=O)O)CC1 + N (ammonia)	hydrolysis of the C(=O)-N bond	-2.1	-1.9
CC(C)(C)C1CCN(C(N)=O)CC1 + C (methane) → CC (ethane) + CC(C)C1CCN(C(N)=O)CC1	exchange of groups with methane	3.5	2.2
CC(C)(C)C1CCN(C(N)=O)CC1 + ClCl (chlorine) → CC(C)(CCl)C1CCN(C(N)=O)CC1 + Cl (hydrogen chloride)	chlorination of a saturated carbon	-29.7	-28.6
CC(C)(C)C1CCN(C2CC2)CC1 + [H][H] (hydrogen) → CC(C)N1CCC(C(C)(C)C)CC1	opening of the three-membered ring with hydrogen	-34.9	-27.1
CC(C)(C)C1CCN(C2CC2)CC1 + ClCl (chlorine) → CC(C)(C)C1CCN(C2CC2)CC1Cl + Cl (hydrogen chloride)	chlorination of a saturated carbon	-29.4	-28.2
CC(C)(C)C1CCN(C2CC2)CC1 + C (methane) → CC (ethane) + CC(C)C1CCN(C2CC2)CC1	exchange of groups with methane	3.8	2.3
CC(C)(C)C1CCN(C2CC2)CC1 + [H][H] (hydrogen) → CCCN1CCC(C(C)(C)C)CC1	opening of the three-membered ring with hydrogen	-34.3	-26.5
CC(C)(C)C1CCN(C2CC2)CC1 + ClCl (chlorine) → CC(C)(C)C1(Cl)CCN(C2CC2)CC1 + Cl (hydrogen chloride)	chlorination of a saturated carbon	-31.8	-30.7
CC(C)(C)C1CCN(Cc2ccccc2)CC1 + ClCl (chlorine) → CC(C)(C)C1CCN(Cc2ccc(Cl)cc2)CC1 + Cl (hydrogen chloride)	chlorination of the aromatic ring	-29.7	-28.9
CC(C)(C)C1CCN(Cc2ccccc2)CC1 + C (methane) → CC (ethane) + CC(C)C1CCN(Cc2ccccc2)CC1	exchange of groups with methane	3.9	2.3
CC(C)(C)C1CCN(Cc2ccccc2)CC1 + ClCl (chlorine) → CC(C)(C)C1CCN(Cc2ccccc2)CC1Cl + Cl (hydrogen chloride)	chlorination of a saturated carbon	-29.4	-28.1
CC(C)(C)C1CCN(Cc2ccccc2)CC1 + ClCl (chlorine) → CC(C)(C)C1CCN(Cc2ccccc2Cl)CC1 + Cl (hydrogen chloride)	chlorination of the aromatic ring	-29.1	-28.2
CC(C)(C)C1CCN(Cc2ccccc2)CC1 + O[N+](=O)[O-] (nitric acid) → CC(C)(C)C1CCN(Cc2cccc([N+](=O)[O-])c2)CC1 + O (water)	nitration of the aromatic ring with nitric acid	-31.1	-29.3
CC(C)(C)C1CCN(Cc2ccccc2)CC1 + O[N+](=O)[O-] (nitric acid) → CC(C)(C)C1CCN(Cc2ccccc2[N+](=O)[O-])CC1 + O (water)	nitration of the aromatic ring with nitric acid	-29.3	-27.3
CC(C)(C)C1CCN(Cc2ccccc2)CC1 + ClCl (chlorine) → CC(C)(CCl)C1CCN(Cc2ccccc2)CC1 + Cl (hydrogen chloride)	chlorination of a saturated carbon	-29.3	-28.4
CC(C)(C)C1CCN(Cc2ccccc2)CC1 + C (methane) → CN1CCC(C(C)(C)C)CC1 + Cc1ccccc1 (toluene)	exchange of groups with methane	4.4	1.1